## Bond dissociation enthalpies (computed, isolated molecules, 298.15 K, machine-learned potential, ±0.5 kcal/mol)

### COCC(C)OC(C)=O

{"bond": "C-O", "radicals_formed": "[CH3] + CC(=O)OC(C)C[O]", "bond_dissociation_enthalpy_kcal_per_mol": 83.6}
{"bond": "C-C", "radicals_formed": "[CH2]OC + C[CH]OC(C)=O", "bond_dissociation_enthalpy_kcal_per_mol": 85.2}
{"bond": "C-O", "radicals_formed": "C[O] + [CH2]C(C)OC(C)=O", "bond_dissociation_enthalpy_kcal_per_mol": 85.9}
{"bond": "C-O", "radicals_formed": "C[CH]COC + CC([O])=O", "bond_dissociation_enthalpy_kcal_per_mol": 90.0}
{"bond": "C-C", "radicals_formed": "COC[CH]OC(C)=O + [CH3]", "bond_dissociation_enthalpy_kcal_per_mol": 90.4}
{"bond": "C-C", "radicals_formed": "COCC(C)O[C]=O + [CH3]", "bond_dissociation_enthalpy_kcal_per_mol": 93.6}
{"bond": "C-H", "radicals_formed": "CO[CH]C(C)OC(C)=O + [H]", "bond_dissociation_enthalpy_kcal_per_mol": 94.5}
{"bond": "C-H", "radicals_formed": "[CH2]OCC(C)OC(C)=O + [H]", "bond_dissociation_enthalpy_kcal_per_mol": 96.4}
{"bond": "C-H", "radicals_formed": "[CH2]C(=O)OC(C)COC + [H]", "bond_dissociation_enthalpy_kcal_per_mol": 98.7}
{"bond": "C-O", "radicals_formed": "COCC(C)[O] + C[C]=O", "bond_dissociation_enthalpy_kcal_per_mol": 99.5}
{"bond": "C-H", "radicals_formed": "COC[C](C)OC(C)=O + [H]", "bond_dissociation_enthalpy_kcal_per_mol": 99.6}
{"bond": "C-H", "radicals_formed": "[CH2]C(COC)OC(C)=O + [H]", "bond_dissociation_enthalpy_kcal_per_mol": 103.1}

### CC(=CBr)C(C)(C)C

{"bond": "C-C", "radicals_formed": "C[C](C)C(C)=CBr + [CH3]", "bond_dissociation_enthalpy_kcal_per_mol": 74.1}
{"bond": "C-Br", "radicals_formed": "[CH]=C(C)C(C)(C)C + [Br]", "bond_dissociation_enthalpy_kcal_per_mol": 81.1}
{"bond": "C-H", "radicals_formed": "[CH2]C(=CBr)C(C)(C)C + [H]", "bond_dissociation_enthalpy_kcal_per_mol": 88.0}
{"bond": "C-C", "radicals_formed": "C[C]=CBr + C[C](C)C", "bond_dissociation_enthalpy_kcal_per_mol": 91.8}
{"bond": "C-C", "radicals_formed": "[CH3] + CC(C)(C)[C]=CBr", "bond_dissociation_enthalpy_kcal_per_mol": 95.8}
{"bond": "C-H", "radicals_formed": "[CH2]C(C)(C)C(C)=CBr + [H]", "bond_dissociation_enthalpy_kcal_per_mol": 102.2}
{"bond": "C-H", "radicals_formed": "CC(=[C]Br)C(C)(C)C + [H]", "bond_dissociation_enthalpy_kcal_per_mol": 108.0}

### FC(F)C1CCOCC1

{"bond": "C-C", "radicals_formed": "F[CH]F + [CH]1CCOCC1", "bond_dissociation_enthalpy_kcal_per_mol": 95.4}
{"bond": "C-H", "radicals_formed": "FC(F)C1C[CH]OCC1 + [H]", "bond_dissociation_enthalpy_kcal_per_mol": 96.3}
{"bond": "C-H", "radicals_formed": "FC(F)[C]1CCOCC1 + [H]", "bond_dissociation_enthalpy_kcal_per_mol": 99.3}
{"bond": "C-H", "radicals_formed": "FC(F)C1[CH]COCC1 + [H]", "bond_dissociation_enthalpy_kcal_per_mol": 100.8}
{"bond": "C-H", "radicals_formed": "F[C](F)C1CCOCC1 + [H]", "bond_dissociation_enthalpy_kcal_per_mol": 101.5}
{"bond": "C-F", "radicals_formed": "[F] + F[CH]C1CCOCC1", "bond_dissociation_enthalpy_kcal_per_mol": 121.8}

### NCCC(N)O

{"bond": "C-C", "radicals_formed": "[CH2]N + [CH2]C(N)O", "bond_dissociation_enthalpy_kcal_per_mol": 86.1}
{"bond": "C-N", "radicals_formed": "NCC[CH]O + [NH2]", "bond_dissociation_enthalpy_kcal_per_mol": 87.0}
{"bond": "C-N", "radicals_formed": "[NH2] + [CH2]CC(N)O", "bond_dissociation_enthalpy_kcal_per_mol": 88.8}
{"bond": "C-C", "radicals_formed": "[CH2]CN + N[CH]O", "bond_dissociation_enthalpy_kcal_per_mol": 90.1}
{"bond": "C-H", "radicals_formed": "N[CH]CC(N)O + [H]", "bond_dissociation_enthalpy_kcal_per_mol": 92.7}
{"bond": "C-H", "radicals_formed": "NCC[C](N)O + [H]", "bond_dissociation_enthalpy_kcal_per_mol": 93.0}
{"bond": "C-O", "radicals_formed": "N[CH]CCN + [OH]", "bond_dissociation_enthalpy_kcal_per_mol": 97.5}
{"bond": "N-H", "radicals_formed": "[NH]CCC(N)O + [H]", "bond_dissociation_enthalpy_kcal_per_mol": 100.6}
{"bond": "C-H", "radicals_formed": "NC[CH]C(N)O + [H]", "bond_dissociation_enthalpy_kcal_per_mol": 100.9}
{"bond": "N-H", "radicals_formed": "[NH]C(O)CCN + [H]", "bond_dissociation_enthalpy_kcal_per_mol": 101.8}
{"bond": "O-H", "radicals_formed": "NCCC(N)[O] + [H]", "bond_dissociation_enthalpy_kcal_per_mol": 108.3}